# Calculated electron affinities of radicals (isolated molecules, 298.15 K, machine-learned potential, ±0.5 kcal/mol)

radical	anion	electron affinity (kcal/mol)
[C]#Cc1cccc(C(=O)CCc2ccccc2)c1	[C-]#Cc1cccc(C(=O)CCc2ccccc2)c1	79.1
C#Cc1cccc(C(=O)[CH]Cc2ccccc2)c1	C#Cc1cccc(C(=O)[CH-]Cc2ccccc2)c1	53.6
[CH2]S(=O)(=O)c1cncc(O)c1	[CH2-]S(=O)(=O)c1cncc(O)c1	60.9
CS(=O)(=O)c1cncc([O])c1	CS(=O)(=O)c1cncc([O-])c1	74.6
CSC(C)(C)[CH]C(=O)O	CSC(C)(C)[CH-]C(=O)O	44.7
CSC(C)(C)CC([O])=O	CSC(C)(C)CC(=O)[O-]	76.4